Computed proton affinities (gas phase, 298.15 K, machine-learned potential, ±2 kJ/mol):

**FC(F)(F)c1ccc(CP)cc1**

ion formed,atom,proton affinity (kJ/mol)
FC(F)(F)c1ccc(C[PH3+])cc1,P,848.8

**COCCc1cccc(C(C)=O)c1**

ion formed,atom,proton affinity (kJ/mol)
COCCc1cccc(C(C)=[OH+])c1,O,878.8
C[OH+]CCc1cccc(C(C)=O)c1,O,842.3

**C=CCC=CC(C=O)C(C)=O**

ion formed,atom,proton affinity (kJ/mol)
C=CCC=CC(C=O)C(C)=[OH+],O,865.9

**Cc1nccc(C(N)=O)n1**

ion formed,atom,proton affinity (kJ/mol)
Cc1nc(C(N)=O)cc[nH+]1,N,898.8
Cc1nccc(C(N)=[OH+])n1,O,873.7